Calculated vibrations (isolated molecules, harmonic):

**C=C(C)C(=O)CC(=O)c1ccc(C)cc1, C13H14O2**

Frequencies (harmonic, cm-1): 19, 30, 50, 68, 81, 108, 147, 175, 179, 258, 275, 312, 352, 357, 391, 414, 458, 468, 474, 515, 592, 619, 645, 664, 700, 721, 750, 813, 832, 862, 868, 946, 964, 976, 988, 1004, 1009, 1020, 1037, 1050, 1064, 1074, 1112, 1137, 1193, 1210, 1243, 1276, 1309, 1332, 1346, 1372, 1418, 1419, 1440, 1458, 1481, 1482, 1496, 1500, 1502, 1552, 1618, 1658, 1681, 1714, 1734, 3041, 3050, 3082, 3108, 3119, 3132, 3140, 3144, 3153, 3176, 3180, 3206, 3208, 3248
Zero-point energy: 622.1 kJ/mol
Entropy at 298.15 K (vibrations below 60 cm^-1 counted as 60): 513.2 J/(mol K)
Rotational constants (GHz): 1.120, 0.339, 0.298

**CCc1ccc2cc(C=O)oc2c1, C11H10O2**

Frequencies (harmonic, cm-1): 40, 68, 128, 144, 174, 215, 244, 291, 303, 368, 410, 435, 460, 552, 616, 620, 658, 746, 754, 765, 794, 822, 850, 860, 881, 943, 972, 980, 997, 1007, 1080, 1094, 1142, 1158, 1166, 1224, 1268, 1282, 1303, 1338, 1359, 1384, 1414, 1426, 1461, 1496, 1504, 1513, 1531, 1601, 1629, 1669, 1744, 2972, 3040, 3042, 3085, 3121, 3121, 3175, 3200, 3202, 3266
Zero-point energy: 479.2 kJ/mol
Entropy at 298.15 K (vibrations below 60 cm^-1 counted as 60): 435.2 J/(mol K)
Rotational constants (GHz): 2.719, 0.391, 0.353

**C#C/C=C/C=C/B(O)O, C6H7BO2**

Frequencies (harmonic, cm-1): 57, 74, 76, 154, 199, 231, 298, 308, 452, 481, 483, 510, 563, 584, 622, 653, 656, 819, 843, 888, 969, 1009, 1024, 1033, 1034, 1154, 1218, 1296, 1317, 1337, 1391, 1428, 1630, 1671, 2153, 3118, 3151, 3163, 3171, 3462, 3865, 3897
Zero-point energy: 313.7 kJ/mol
Entropy at 298.15 K (vibrations below 60 cm^-1 counted as 60): 410.0 J/(mol K)
Rotational constants (GHz): 7.933, 0.487, 0.459

**C#C/C=C/C=C\B(O)O, C6H7BO2**

Frequencies (harmonic, cm-1): 32, 80, 129, 136, 185, 286, 303, 323, 447, 455, 512, 530, 583, 620, 649, 657, 659, 784, 792, 874, 988, 1012, 1027, 1034, 1039, 1104, 1240, 1294, 1318, 1325, 1430, 1462, 1617, 1664, 2152, 3113, 3137, 3158, 3218, 3462, 3853, 3897
Zero-point energy: 314.5 kJ/mol
Entropy at 298.15 K (vibrations below 60 cm^-1 counted as 60): 404.5 J/(mol K)
Rotational constants (GHz): 4.424, 0.644, 0.562

**C#C/C=C\C=C\B(O)O, C6H7BO2**

Frequencies (harmonic, cm-1): 24, 70, 122, 143, 158, 286, 302, 324, 442, 479, 508, 511, 588, 622, 655, 663, 690, 770, 845, 871, 934, 976, 1015, 1026, 1037, 1122, 1210, 1276, 1327, 1374, 1416, 1440, 1616, 1675, 2152, 3128, 3142, 3173, 3192, 3461, 3854, 3893
Zero-point energy: 314.1 kJ/mol
Entropy at 298.15 K (vibrations below 60 cm^-1 counted as 60): 407.3 J/(mol K)
Rotational constants (GHz): 3.724, 0.669, 0.567

**C=C(C)CB[SiH3], C4H11BSi**

Frequencies (harmonic, cm-1): 43, 93, 104, 118, 203, 279, 348, 414, 415, 516, 542, 579, 669, 735, 805, 842, 900, 903, 908, 944, 969, 999, 1024, 1068, 1126, 1147, 1245, 1328, 1406, 1416, 1452, 1488, 1498, 1703, 2215, 2236, 2240, 2598, 2957, 3023, 3036, 3081, 3128, 3140, 3229
Zero-point energy: 353.6 kJ/mol
Entropy at 298.15 K (vibrations below 60 cm^-1 counted as 60): 387.4 J/(mol K)
Rotational constants (GHz): 3.893, 1.634, 1.545